Computed conformers (isolated molecules, atoms numbered as in the SMILES, hydrogens last, ±0.1 kcal/mol)

O=C[C@@]12CCNC[C@@H]1C[C@H](C(=O)O)CC2

conformer	shape	ΔE (kcal/mol)
1	O1-C2-C3-C4 14°; C9-C10-C11-O12 -111°; C10-C11-O13-H28 -179°; C2 on C3 axial; C15 on C3 equatorial; C9 on C8 axial; C2 on C3 equatorial; C4 on C3 axial; C7 on C8 equatorial; C11 on C10 equatorial	0.00
2	O1-C2-C3-C4 16°; C9-C10-C11-O12 109°; C10-C11-O13-H28 179°; C2 on C3 axial; C15 on C3 equatorial; C9 on C8 axial; C2 on C3 equatorial; C4 on C3 axial; C7 on C8 equatorial; C11 on C10 equatorial	0.70
3	O1-C2-C3-C4 15°; C9-C10-C11-O12 -107°; C10-C11-O13-H28 -178°; C2 on C3 axial; C15 on C3 equatorial; C9 on C8 axial; C2 on C3 equatorial; C4 on C3 axial; C7 on C8 equatorial; C11 on C10 equatorial	0.99
4	O1-C2-C3-C4 15°; C9-C10-C11-O12 119°; C10-C11-O13-H28 -180°; C2 on C3 axial; C15 on C3 equatorial; C9 on C8 axial; C2 on C3 equatorial; C4 on C3 axial; C7 on C8 equatorial; C11 on C10 equatorial	1.62
5	O1-C2-C3-C4 106°; C9-C10-C11-O12 41°; C10-C11-O13-H28 -177°; C2 on C3 equatorial; C15 on C3 axial; C9 on C8 equatorial; C2 on C3 axial; C4 on C3 equatorial; C7 on C8 axial; C11 on C10 axial	2.79

O=C[C@@]12CCNC[C@H]1C[C@H](C(=O)O)CC2

conformer	shape	ΔE (kcal/mol)
1	O1-C2-C3-C4 -120°; C9-C10-C11-O12 -129°; C10-C11-O13-H28 178°; C2 on C3 axial; C15 on C3 equatorial; C9 on C8 equatorial; C2 on C3 axial; C4 on C3 equatorial; C7 on C8 equatorial; C11 on C10 axial	0.00
2	O1-C2-C3-C4 -122°; C9-C10-C11-O12 6°; C10-C11-O13-H28 -178°; C2 on C3 axial; C15 on C3 equatorial; C9 on C8 equatorial; C2 on C3 axial; C4 on C3 equatorial; C7 on C8 equatorial; C11 on C10 axial	0.25
3	O1-C2-C3-C4 80°; C9-C10-C11-O12 -132°; C10-C11-O13-H28 178°; C2 on C3 axial; C15 on C3 equatorial; C9 on C8 equatorial; C2 on C3 axial; C4 on C3 equatorial; C7 on C8 equatorial; C11 on C10 axial	1.23
4	O1-C2-C3-C4 91°; C9-C10-C11-O12 5°; C10-C11-O13-H28 -178°; C2 on C3 axial; C15 on C3 equatorial; C9 on C8 equatorial; C2 on C3 axial; C4 on C3 equatorial; C7 on C8 equatorial; C11 on C10 axial	1.58

O=C[C@@]12CCSC[C@@H]1CC[C@@H](Cl)CC2

conformer	shape	ΔE (kcal/mol)
1	O1-C2-C3-C4 -136°; C2 on C3 axial; C14 on C3 equatorial; C9 on C8 axial	0.00
2	O1-C2-C3-C4 7°; C2 on C3 axial; C14 on C3 equatorial; C9 on C8 axial	1.09
3	O1-C2-C3-C4 40°	2.81
4	O1-C2-C3-C4 -127°	3.35

O=C[C@@]12CCSC[C@H]1CC[C@@H](Cl)CC2

conformer	shape	ΔE (kcal/mol)
1	O1-C2-C3-C4 -159°	0.00
2	O1-C2-C3-C4 44°	1.54
3	O1-C2-C3-C4 44°	1.66
4	O1-C2-C3-C4 104°	2.80
5	O1-C2-C3-C4 -90°	2.86